Calculated bond strengths (isolated molecules, 298.15 K, machine-learned potential, ±0.02 eV):

COP(=O)(OC)OC=CCC1CC1:

bond,radicals formed,bond dissociation enthalpy (eV)
C-O,[CH3] + COP([O])(=O)OC=CCC1CC1,3.932
O-P,C[O] + CO[P](=O)OC=CCC1CC1,4.879
O-P,CO[P](=O)OC + [O]C=CCC1CC1,3.761
C-O,COP([O])(=O)OC + [CH]=CCC1CC1,4.511
C-C,[CH]=COP(=O)(OC)OC + [CH2]C1CC1,4.399
C-C,[CH2]C=COP(=O)(OC)OC + [CH]1CC1,3.620
C-H,[CH2]OP(=O)(OC)OC=CCC1CC1 + [H],4.338
C-H,COP(=O)(OC)O[C]=CCC1CC1 + [H],4.871
C-H,COP(=O)(OC)OC=[C]CC1CC1 + [H],4.844
C-H,COP(=O)(OC)OC=C[CH]C1CC1 + [H],3.647
C-H,COP(=O)(OC)OC=CC[C]1CC1 + [H],4.622
C-H,COP(=O)(OC)OC=CCC1[CH]C1 + [H],4.723

C=CN1CCN(C=C)CC1:

bond,radicals formed,bond dissociation enthalpy (eV)
C-N,[CH]=C + C=CN1CC[N]CC1,4.218
C-H,[CH]=CN1CCN(C=C)CC1 + [H],4.872
C-H,C=[C]N1CCN(C=C)CC1 + [H],4.658
C-H,C=CN1[CH]CN(C=C)CC1 + [H],4.013

Cc1cccc(OCCc2ccccc2)c1:

bond,radicals formed,bond dissociation enthalpy (eV)
C-C,[CH3] + [c]1cccc(OCCc2ccccc2)c1,4.463
C-O,Cc1c[c]ccc1 + [O]CCc1ccccc1,4.420
C-O,Cc1cccc([O])c1 + [CH2]Cc1ccccc1,2.929
C-C,[CH2]Oc1cccc(C)c1 + [CH2]c1ccccc1,3.308
C-C,[CH2]COc1cccc(C)c1 + [c]1ccccc1,4.504
C-H,[CH2]c1cccc(OCCc2ccccc2)c1 + [H],3.877
C-H,Cc1[c]ccc(OCCc2ccccc2)c1 + [H],4.921
C-H,Cc1c[c]cc(OCCc2ccccc2)c1 + [H],4.868
C-H,Cc1cc[c]c(OCCc2ccccc2)c1 + [H],4.897
C-H,Cc1cccc(O[CH]Cc2ccccc2)c1 + [H],4.184
C-H,Cc1cccc(OC[CH]c2ccccc2)c1 + [H],3.897
C-H,Cc1cccc(OCCc2[c]cccc2)c1 + [H],4.883
C-H,Cc1cccc(OCCc2c[c]ccc2)c1 + [H],4.882
C-H,Cc1cccc(OCCc2cc[c]cc2)c1 + [H],4.896
C-H,Cc1[c]c(OCCc2ccccc2)ccc1 + [H],4.878

CCCCCCCC(C)C:

bond,radicals formed,bond dissociation enthalpy (eV)
C-C,[CH3] + [CH2]CCCCCC(C)C,3.875
C-C,[CH2]C + [CH2]CCCCC(C)C,3.834
C-C,[CH2]CC + [CH2]CCCC(C)C,3.849
C-C,[CH2]CCC + [CH2]CCC(C)C,3.848
C-C,[CH2]CCCC + [CH2]CC(C)C,3.843
C-C,[CH2]CCCCC + [CH2]C(C)C,3.842
C-C,[CH2]CCCCCC + C[CH]C,3.784
C-C,C[CH]CCCCCCC + [CH3],3.829
C-H,[CH2]CCCCCCC(C)C + [H],4.395
C-H,C[CH]CCCCCC(C)C + [H],4.277
C-H,CC[CH]CCCCC(C)C + [H],4.288
C-H,CCC[CH]CCCC(C)C + [H],4.287
C-H,CCCC[CH]CCC(C)C + [H],4.290
C-H,CCCCC[CH]CC(C)C + [H],4.268
C-H,CCCCCC[CH]C(C)C + [H],4.300
C-H,CCCCCCC[C](C)C + [H],4.213
C-H,[CH2]C(C)CCCCCCC + [H],4.410

FC(F)(F)C1CCCC(Cl)O1:

bond,radicals formed,bond dissociation enthalpy (eV)
C-F,[F] + F[C](F)C1CCCC(Cl)O1,5.520
C-C,F[C](F)F + ClC1CCC[CH]O1,4.193
C-Cl,FC(F)(F)C1CCC[CH]O1 + [Cl],3.687
C-H,FC(F)(F)[C]1CCCC(Cl)O1 + [H],4.236
C-H,FC(F)(F)C1[CH]CCC(Cl)O1 + [H],4.384
C-H,FC(F)(F)C1C[CH]CC(Cl)O1 + [H],4.338
C-H,FC(F)(F)C1CC[CH]C(Cl)O1 + [H],4.296
C-H,FC(F)(F)C1CCC[C](Cl)O1 + [H],4.236

NC(=O)c1cc2ccc(F)cc2o1:

bond,radicals formed,bond dissociation enthalpy (eV)
C-N,[NH2] + O=[C]c1cc2ccc(F)cc2o1,4.391
C-C,N[C]=O + Fc1ccc2c[c]oc2c1,4.759
C-F,NC(=O)c1cc2cc[c]cc2o1 + [F],5.467
N-H,[NH]C(=O)c1cc2ccc(F)cc2o1 + [H],4.926
C-H,NC(=O)c1[c]c2ccc(F)cc2o1 + [H],5.277
C-H,NC(=O)c1cc2[c]cc(F)cc2o1 + [H],4.950
C-H,NC(=O)c1cc2c[c]c(F)cc2o1 + [H],5.022
C-H,NC(=O)c1cc2ccc(F)[c]c2o1 + [H],5.110

CC1CCN(CO)C(=O)C1:

bond,radicals formed,bond dissociation enthalpy (eV)
C-C,[CH3] + O=C1C[CH]CCN1CO,3.885
C-N,CC1CC[N]C(=O)C1 + [CH2]O,4.142
C-O,[CH2]N1CCC(C)CC1=O + [OH],4.031
C-H,[CH2]C1CCN(CO)C(=O)C1 + [H],4.440
C-H,C[C]1CCN(CO)C(=O)C1 + [H],4.223
C-H,CC1[CH]CN(CO)C(=O)C1 + [H],4.331
C-H,CC1C[CH]N(CO)C(=O)C1 + [H],3.965
C-H,CC1CCN([CH]O)C(=O)C1 + [H],4.011
O-H,CC1CCN(C[O])C(=O)C1 + [H],4.655
C-H,CC1[CH]C(=O)N(CO)CC1 + [H],4.080

[N-]=[N+]=NC(=O)C=CCl:

bond,radicals formed,bond dissociation enthalpy (eV)
C-N,[N]=[N+]=[N-] + O=[C]C=CCl,3.387
C-C,[N-]=[N+]=N[C]=O + [CH]=CCl,4.435
C-Cl,[CH]=CC(=O)N=[N+]=[N-] + [Cl],4.131
C-H,[N-]=[N+]=NC(=O)[C]=CCl + [H],4.986
C-H,[N-]=[N+]=NC(=O)C=[C]Cl + [H],4.754